## Calculated conformers (gas phase, atoms numbered as in the SMILES, hydrogens last, ±0.1 kcal/mol)

### CC(=O)Cc1cccc(C(C)C)c1

| conformer | shape | ΔE (kcal/mol) |
| --- | --- | --- |
| 1 | C1-C2-C4-C5 -73°; C2-C4-C5-C6 110°; C8-C9-C10-C11 -64° | 0.00 |
| 2 | C1-C2-C4-C5 60°; C2-C4-C5-C6 -111°; C8-C9-C10-C11 -119° | 0.04 |
| 3 | C1-C2-C4-C5 -64°; C2-C4-C5-C6 -66°; C8-C9-C10-C11 118° | 0.12 |
| 4 | C1-C2-C4-C5 -60°; C2-C4-C5-C6 -69°; C8-C9-C10-C11 -63° | 0.21 |
| 5 | C1-C2-C4-C5 -72°; C2-C4-C5-C6 -65°; C8-C9-C10-C11 36° | 0.41 |

### CC(=O)Cc1cccc(C(N)=O)c1

| conformer | shape | ΔE (kcal/mol) |
| --- | --- | --- |
| 1 | C1-C2-C4-C5 -86°; C2-C4-C5-C6 111°; C8-C9-C10-N11 -163°; C9-C10-N11-H22 172° | 0.00 |
| 2 | C1-C2-C4-C5 -80°; C2-C4-C5-C6 -69°; C8-C9-C10-N11 -19°; C9-C10-N11-H22 -172° | 0.08 |
| 3 | C1-C2-C4-C5 -79°; C2-C4-C5-C6 120°; C8-C9-C10-N11 164°; C9-C10-N11-H22 -173° | 0.33 |
| 4 | C1-C2-C4-C5 83°; C2-C4-C5-C6 -119°; C8-C9-C10-N11 -173°; C9-C10-N11-H22 13° | 0.37 |
| 5 | C1-C2-C4-C5 163°; C2-C4-C5-C6 69°; C8-C9-C10-N11 -20°; C9-C10-N11-H22 -172° | 0.88 |

### CC(=O)Cc1cccc(C2CCC2)c1

| conformer | shape | ΔE (kcal/mol) |
| --- | --- | --- |
| 1 | C1-C2-C4-C5 62°; C2-C4-C5-C6 -111°; C8-C9-C10-C11 -129° | 0.00 |
| 2 | C1-C2-C4-C5 -61°; C2-C4-C5-C6 -69°; C8-C9-C10-C11 -54° | 0.18 |
| 3 | C1-C2-C4-C5 -61°; C2-C4-C5-C6 112°; C8-C9-C10-C11 39° | 0.21 |
| 4 | C1-C2-C4-C5 -61°; C2-C4-C5-C6 -68°; C8-C9-C10-C11 141° | 0.24 |
| 5 | C1-C2-C4-C5 -175°; C2-C4-C5-C6 94°; C8-C9-C10-C11 -125° | 1.30 |

### CC(=O)Cc1cccc(Cl)c1

| conformer | shape | ΔE (kcal/mol) |
| --- | --- | --- |
| 1 | C1-C2-C4-C5 66°; C2-C4-C5-C6 66° | 0.00 |
| 2 | C1-C2-C4-C5 -176°; C2-C4-C5-C6 -84° | 0.89 |